**Conformers, calculated (isolated molecules, atoms numbered as in the SMILES, hydrogens last, ±0.1 kcal/mol)**

C/N=C(\CCO)CCCl:

conformer  shape                                                                                       relative energy (kcal/mol)
1          N2-C3-C4-C5 93°; C3-C4-C5-O6 67°; C4-C5-O6-H17 -80°; N2-C3-C7-C8 -37°; C3-C7-C8-Cl9 -67°    0.00
2          N2-C3-C4-C5 91°; C3-C4-C5-O6 178°; C4-C5-O6-H17 -179°; N2-C3-C7-C8 -6°; C3-C7-C8-Cl9 -180°  1.32
3          N2-C3-C4-C5 -90°; C3-C4-C5-O6 179°; C4-C5-O6-H17 67°; N2-C3-C7-C8 6°; C3-C7-C8-Cl9 180°     1.53
4          N2-C3-C4-C5 97°; C3-C4-C5-O6 176°; C4-C5-O6-H17 180°; N2-C3-C7-C8 -37°; C3-C7-C8-Cl9 -70°   1.60
5          N2-C3-C4-C5 92°; C3-C4-C5-O6 62°; C4-C5-O6-H17 -178°; N2-C3-C7-C8 70°; C3-C7-C8-Cl9 64°     2.09

O=C(Oc1ccccn1)c1ccccn1:

conformer  shape                                                   relative energy (kcal/mol)
1          O1-C2-O3-C4 -5°; C2-O3-C4-C5 104°; O1-C2-C10-C11 3°     0.00
2          O1-C2-O3-C4 141°; C2-O3-C4-C5 152°; O1-C2-C10-C11 -23°  0.60
3          O1-C2-O3-C4 1°; C2-O3-C4-C5 -56°; O1-C2-C10-C11 -172°   0.88

CO/C(CCc1ccccc1)=N/CC=O:

conformer  shape                                                                                       relative energy (kcal/mol)
1          C1-O2-C3-C4 -176°; O2-C3-C4-C5 77°; C3-C4-C5-C6 61°; C4-C5-C6-C7 83°; C3-N12-C13-C14 133°   0.00
2          C1-O2-C3-C4 -177°; O2-C3-C4-C5 70°; C3-C4-C5-C6 58°; C4-C5-C6-C7 75°; C3-N12-C13-C14 116°   0.03
3          C1-O2-C3-C4 -179°; O2-C3-C4-C5 60°; C3-C4-C5-C6 172°; C4-C5-C6-C7 -93°; C3-N12-C13-C14 73°  0.92
4          C1-O2-C3-C4 -178°; O2-C3-C4-C5 74°; C3-C4-C5-C6 64°; C4-C5-C6-C7 84°; C3-N12-C13-C14 -84°   1.08
5          C1-O2-C3-C4 -176°; O2-C3-C4-C5 80°; C3-C4-C5-C6 70°; C4-C5-C6-C7 -89°; C3-N12-C13-C14 138°  1.26

C=CO[C@@H](/C=C/Oc1ccccc1)C1CCC1:

conformer  shape                                                                                     relative energy (kcal/mol)
1          C1-C2-O3-C4 -7°; C2-O3-C4-C5 80°; O3-C4-C5-C6 9°; C5-C6-O7-C8 146°; C6-O7-C8-C9 158°      0.00
2          C1-C2-O3-C4 2°; C2-O3-C4-C5 80°; O3-C4-C5-C6 -122°; C5-C6-O7-C8 -146°; C6-O7-C8-C9 -153°  0.22
3          C1-C2-O3-C4 -166°; C2-O3-C4-C5 74°; O3-C4-C5-C6 13°; C5-C6-O7-C8 149°; C6-O7-C8-C9 -23°   0.64
4          C1-C2-O3-C4 -170°; C2-O3-C4-C5 79°; O3-C4-C5-C6 6°; C5-C6-O7-C8 -152°; C6-O7-C8-C9 -155°  1.12
5          C1-C2-O3-C4 0°; C2-O3-C4-C5 79°; O3-C4-C5-C6 122°; C5-C6-O7-C8 152°; C6-O7-C8-C9 153°     1.60

CC[C@@H](C(=O)[C@@H]1CC[C@@H]2N[C@@H](F)C[C@@]2(C(N)=O)C1)[C@@H]1CNSC1:

conformer  shape                                                                                                                              relative energy (kcal/mol)
1          C1-C2-C3-C4 64°; C2-C3-C4-O5 50°; C3-C4-C6-C7 -179°; C13-C14-C15-N16 -71°; C14-C15-N16-H40 -3°; hydrogen bond N16-H···N10 2.09 Å   0.00
2          C1-C2-C3-C4 68°; C2-C3-C4-O5 38°; C3-C4-C6-C7 -173°; C13-C14-C15-N16 -72°; C14-C15-N16-H40 -2°; hydrogen bond N16-H···N10 2.09 Å   1.55
3          C1-C2-C3-C4 133°; C2-C3-C4-O5 55°; C3-C4-C6-C7 71°; C13-C14-C15-N16 -71°; C14-C15-N16-H40 176°; hydrogen bond N16-H···N10 2.07 Å   3.35
4          C1-C2-C3-C4 140°; C2-C3-C4-O5 80°; C3-C4-C6-C7 162°; C13-C14-C15-N16 -72°; C14-C15-N16-H40 176°; hydrogen bond N16-H···N10 2.10 Å  3.49
5          C1-C2-C3-C4 149°; C2-C3-C4-O5 96°; C3-C4-C6-C7 -84°; C13-C14-C15-N16 -71°; C14-C15-N16-H40 176°; hydrogen bond N16-H···N10 2.07 Å  4.55

CC[C@@H](C(=O)[C@@H]1CC[C@@H]2N[C@@H](F)C[C@]2(C(N)=O)C1)[C@@H]1CNSC1:

conformer  shape                                                                                                                                                                                                           relative energy (kcal/mol)
1          C1-C2-C3-C4 66°; C2-C3-C4-O5 47°; C3-C4-C6-C7 -169°; C13-C14-C15-N16 55°; C14-C15-N16-H40 -5°; C4 on C6 equatorial; N10 on C9 axial; C13 on C14 equatorial; C15 on C14 axial; hydrogen bond N21-H···O17 2.26 Å  0.00
2          C1-C2-C3-C4 61°; C2-C3-C4-O5 78°; C3-C4-C6-C7 -81°; C13-C14-C15-N16 52°; C14-C15-N16-H40 -4°; C4 on C6 equatorial; N10 on C9 axial; C13 on C14 equatorial; C15 on C14 axial                                     0.85
3          C1-C2-C3-C4 -67°; C2-C3-C4-O5 113°; C3-C4-C6-C7 -126°; C13-C14-C15-N16 55°; C14-C15-N16-H40 -6°; C4 on C6 equatorial; N10 on C9 axial; C13 on C14 equatorial; C15 on C14 axial                                  1.98
4          C1-C2-C3-C4 62°; C2-C3-C4-O5 48°; C3-C4-C6-C7 -166°; C13-C14-C15-N16 56°; C14-C15-N16-H40 -177°; C4 on C6 equatorial; N10 on C9 axial; C13 on C14 equatorial; C15 on C14 axial                                  2.67
5          C1-C2-C3-C4 175°; C2-C3-C4-O5 42°; C3-C4-C6-C7 -161°; C13-C14-C15-N16 58°; C14-C15-N16-H40 -177°; hydrogen bond N21-H···O5 2.10 Å                                                                               3.97